**Reaction enthalpies from bond strengths, computed (isolated molecules, 298.15 K, bond dissociation enthalpies in kJ/mol, from a machine-learned potential, ±2 kJ/mol)**

C=CCOC(=O)CCl + chlorine (ClCl) → hydrogen chloride (Cl) + C=CC(Cl)OC(=O)CCl: ΔH -121.7 kJ/mol
  broken: H-C in C=CCOC(=O)CCl 350.3, Cl-Cl in chlorine (ClCl) 242.0
  formed: H-Cl in hydrogen chloride (Cl) 431.1, C-Cl in C=CC(Cl)OC(=O)CCl 282.9

O=C(Br)C(=O)[N+](=O)[O-] + methane (C) → CC(=O)C(=O)Br + O=[NH+][O-]: ΔH -39.7 kJ/mol
  broken: C-N in O=C(Br)C(=O)[N+](=O)[O-] 174.6, C-H in methane (C) 438.0
  formed: C-C in CC(=O)C(=O)Br 357.8, N-H in O=[NH+][O-] 294.5

CC(=O)CC(=O)OCN + hydrogen sulfide (S) → CC(=O)S + CC(=O)OCN: ΔH -14.8 kJ/mol
  broken: C-C in CC(=O)CC(=O)OCN 326.8, S-H in hydrogen sulfide (S) 380.5
  formed: C-S in CC(=O)S 310.1, C-H in CC(=O)OCN 412.0

CN(C)CC(=O)OCN + chloromethane (CCl) → CC(=O)OCN + CN(C)CCl: ΔH -37.0 kJ/mol
  broken: C-C in CN(C)CC(=O)OCN 344.4, C-Cl in chloromethane (CCl) 349.7
  formed: C-C in CC(=O)OCN 388.5, C-Cl in CN(C)CCl 342.6